Conformers, calculated (isolated molecules, atoms numbered as in the SMILES, hydrogens last, machine-learned potential, ±0.1 kcal/mol):

CO[C@@H]1C[C@H](C(=O)c2nc(O)ns2)C[C@@]1(C)[N+](=O)[O-]:

| conformer | shape | energy above the lowest (kcal/mol) |
| --- | --- | --- |
| 1 | C1-O2-C3-C4 -73°; C4-C5-C6-O7 -1°; C5-C6-C8-N9 -4°; N9-C10-O11-H27 -180°; C14-C15-N17-O18 174° | 0.00 |
| 2 | C1-O2-C3-C4 -81°; C4-C5-C6-O7 -114°; C5-C6-C8-N9 4°; N9-C10-O11-H27 180°; C14-C15-N17-O18 -7° | 0.72 |
| 3 | C1-O2-C3-C4 -159°; C4-C5-C6-O7 -102°; C5-C6-C8-N9 2°; N9-C10-O11-H27 179°; C14-C15-N17-O18 51° | 0.83 |
| 4 | C1-O2-C3-C4 -76°; C4-C5-C6-O7 -107°; C5-C6-C8-N9 4°; N9-C10-O11-H27 180°; C14-C15-N17-O18 -122° | 1.47 |
| 5 | C1-O2-C3-C4 -159°; C4-C5-C6-O7 -99°; C5-C6-C8-N9 3°; N9-C10-O11-H27 1°; C14-C15-N17-O18 51° | 1.66 |

ON[C@@]1(B(O)O)CCNC1:

| conformer | shape | energy above the lowest (kcal/mol) |
| --- | --- | --- |
| 1 | H11-O1-N2-C3 123°; O1-N2-C3-B4 50°; N2-C3-B4-O5 -21°; C3-B4-O5-H13 -5°; C3-B4-O6-H14 175°; hydrogen bond O5-H···O1 1.91 Å | 0.00 |
| 2 | H11-O1-N2-C3 130°; O1-N2-C3-B4 180°; N2-C3-B4-O5 22°; C3-B4-O5-H13 0°; C3-B4-O6-H14 -175° | 0.67 |
| 3 | H11-O1-N2-C3 123°; O1-N2-C3-B4 57°; N2-C3-B4-O5 -149°; C3-B4-O5-H13 -176°; C3-B4-O6-H14 179° | 5.28 |
| 4 | H11-O1-N2-C3 105°; O1-N2-C3-B4 -67°; N2-C3-B4-O5 -4°; C3-B4-O5-H13 -177°; C3-B4-O6-H14 178° | 5.51 |

FC(F)(F)Oc1cccnc1 (3-trifluoromethoxypyridine):

| conformer | shape | energy above the lowest (kcal/mol) |
| --- | --- | --- |
| 1 | F1-C2-O5-C6 180°; C2-O5-C6-C7 1° | 0.00 |
| 2 | F1-C2-O5-C6 -180°; C2-O5-C6-C7 179° | 0.30 |

CNc1cnc(N(C)C)nn1:

| conformer | shape | energy above the lowest (kcal/mol) |
| --- | --- | --- |
| 1 | C1-N2-C3-C4 -169°; N5-C6-N7-C8 -170° | 0.00 |
| 2 | C1-N2-C3-C4 28°; N5-C6-N7-C8 170° | 0.58 |

CN(C)CC#CCc1ccccc1:

| conformer | shape | energy above the lowest (kcal/mol) |
| --- | --- | --- |
| 1 | C1-N2-C4-C5 62°; C6-C7-C8-C9 -90° | 0.00 |
| 2 | C1-N2-C4-C5 62°; C6-C7-C8-C9 85° | 0.04 |
| 3 | C1-N2-C4-C5 62°; C6-C7-C8-C9 88° | 0.12 |
| 4 | C1-N2-C4-C5 63°; C6-C7-C8-C9 89° | 0.33 |
| 5 | C1-N2-C4-C5 62°; C6-C7-C8-C9 -89° | 0.49 |

CC(=O)N[C@@H](N)Cc1ccc(C#N)cc1:

| conformer | shape | energy above the lowest (kcal/mol) |
| --- | --- | --- |
| 1 | C1-C2-N4-C5 -176°; C2-N4-C5-N6 -62°; N4-C5-N6-H21 59°; N4-C5-C7-C8 51°; C5-C7-C8-C9 -98° | 0.00 |
| 2 | C1-C2-N4-C5 176°; C2-N4-C5-N6 161°; N4-C5-N6-H21 169°; N4-C5-C7-C8 174°; C5-C7-C8-C9 -77° | 0.05 |
| 3 | C1-C2-N4-C5 173°; C2-N4-C5-N6 68°; N4-C5-N6-H21 57°; N4-C5-C7-C8 56°; C5-C7-C8-C9 70° | 0.40 |
| 4 | C1-C2-N4-C5 -172°; C2-N4-C5-N6 160°; N4-C5-N6-H21 -147°; N4-C5-C7-C8 169°; C5-C7-C8-C9 -75° | 1.35 |